## Geometry (calculated, isolated molecules, Å, at the energy minimum)

24
C6H14N2O2
H 0.26 3.12 1.47
C 1.04 2.77 0.77
H -1.40 2.26 -0.17
H -0.57 0.64 1.48
C -0.56 1.92 -0.79
O -2.28 -3.28 -0.46
H -0.74 -2.60 -1.63
N 0.62 1.61 0.01
H 1.27 3.59 0.09
C 0.35 0.50 0.91
N 0.23 -0.74 0.18
H 2.06 -1.78 0.35
H 1.25 -1.94 -1.21
H 2.03 -0.42 -0.79
H -0.26 -3.41 -0.14
O -1.98 -0.96 0.63
C 1.46 -1.26 -0.40
H -0.87 1.04 -1.34
H 1.19 0.42 1.60
C -1.00 -2.74 -0.58
H 1.93 2.54 1.35
C -0.95 -1.39 0.14
H -0.31 2.71 -1.49
H -2.78 -2.61 0.02
SMILES: CN(C)CN(C)C(=O)CO

27
C7H13F3N2O2
H 1.68 -0.32 0.73
H 1.26 1.15 -1.71
H -1.77 -0.93 -2.16
C 1.97 1.60 -1.02
F -1.38 -2.90 1.06
N -0.25 -0.00 0.08
H 2.24 2.59 -1.39
C 0.91 0.46 0.80
N 1.37 1.74 0.30
C -2.47 -2.87 0.28
H 2.87 0.97 -1.00
C -1.47 0.75 0.31
F -3.54 -2.86 1.06
H 0.64 0.59 1.85
C 2.33 2.32 1.23
F -2.47 -4.00 -0.42
H 2.64 3.30 0.86
H -2.16 0.66 -0.53
H 3.23 1.70 1.35
C -0.14 -1.07 -0.75
O -2.52 -1.78 -0.49
H -1.19 1.80 0.42
H -1.99 0.41 1.21
H 1.86 2.46 2.20
C -1.41 -1.61 -1.39
H -1.15 -2.56 -1.85
O 0.92 -1.60 -1.04
SMILES: CN(C)CN(C)C(=O)COC(F)(F)F

29
C7H16N2O3S
H -2.76 2.20 -1.45
H -1.32 3.49 -0.05
H -1.50 1.98 -2.68
H 0.23 2.84 0.47
H -0.16 -3.62 2.54
H -2.29 0.57 -1.94
C -0.48 2.88 -0.35
H 0.01 3.36 -1.21
H -0.26 -0.28 -1.38
C 0.15 0.67 -1.04
H 2.90 0.96 0.90
N -0.95 1.54 -0.67
S -0.71 -2.59 0.50
C 2.43 0.96 -0.07
H 3.02 0.33 -0.74
H 1.29 -3.16 1.59
H -1.34 -0.36 0.66
H 0.74 1.09 -1.86
O -0.11 -2.56 -0.80
C 0.82 -0.40 1.08
C -1.92 1.58 -1.74
H -0.86 -1.03 2.24
O 1.66 -0.73 1.91
C -0.59 -0.96 1.19
O -2.07 -3.01 0.64
H 0.30 -4.57 1.10
N 1.08 0.45 0.06
H 2.39 1.97 -0.47
C 0.29 -3.59 1.55
SMILES: CN(C)CN(C)C(=O)CS(C)(=O)=O